# Geometry and vibrations (computed, isolated molecules, Å, at the energy minimum)

## C=CCC[C@H](CC#N)OC, C8H13NO

23
C=CCC[C@H](CC#N)OC C8H13NO
H -0.072 0.902 2.314
H 0.153 -0.472 -2.021
C -1.210 -1.383 -0.611
H -1.521 -2.169 -1.303
H -2.780 -0.332 1.393
N 1.852 2.016 -2.746
H 0.991 -0.226 3.187
H 2.569 1.277 0.222
H 1.694 1.102 2.251
C 2.122 0.638 -0.538
O 0.925 -0.525 1.194
C -2.216 -0.275 -0.634
H 0.867 -1.764 -1.059
C 1.995 1.411 -1.771
H 0.068 0.951 0.045
C 0.762 0.109 -0.058
H -3.622 0.945 0.355
H 2.795 -0.202 -0.708
C -2.907 0.138 0.427
C 0.186 -0.911 -1.021
C 0.882 0.369 2.286
H -2.366 0.222 -1.588
H -1.166 -1.822 0.385

Frequencies (harmonic, cm-1): 28, 66, 76, 86, 102, 166, 171, 236, 272, 324, 368, 376, 419, 470, 497, 557, 655, 806, 837, 919, 927, 937, 955, 1012, 1023, 1051, 1072, 1110, 1149, 1162, 1185, 1203, 1228, 1258, 1297, 1309, 1322, 1352, 1360, 1403, 1425, 1457, 1476, 1480, 1485, 1494, 1505, 1515, 1694, 2296, 3004, 3014, 3036, 3043, 3064, 3068, 3085, 3099, 3118, 3136, 3143, 3144, 3234
Zero-point energy: 519.0 kJ/mol
Entropy at 298.15 K (vibrations below 60 cm^-1 counted as 60): 449.9 J/(mol K)
Rotational constants (GHz): 1.511, 0.894, 0.686

## C=CCC[C@H](CC=O)C1CC1, C10H16O

27
C=CCC[C@H](CC=O)C1CC1 C10H16O
C -0.937 -0.253 0.969
H 1.439 -1.381 -1.295
H -1.105 3.822 0.508
C 1.100 -1.562 1.817
H 0.725 0.605 -0.096
H 1.088 0.730 -2.587
H -0.863 0.407 1.835
C -0.310 -1.601 1.303
C -0.512 -0.365 -1.513
C 1.785 -0.476 2.177
C 0.565 -1.325 -1.929
C 0.352 -0.053 -2.703
O 0.275 2.693 1.422
H 1.579 -2.530 1.919
H 2.791 -0.569 2.560
H -2.005 -0.406 0.782
H -0.734 2.247 -1.412
H -1.531 -0.665 -1.733
H -0.083 -0.126 -3.688
C -0.579 2.853 0.582
H 0.276 -2.255 -2.394
C -0.345 0.453 -0.256
H -2.081 1.757 -0.422
H 1.375 0.523 2.105
C -0.987 1.824 -0.433
H -0.346 -2.251 0.426
H -0.927 -2.098 2.058

Frequencies (harmonic, cm-1): 56, 70, 92, 118, 139, 153, 179, 192, 256, 280, 334, 350, 428, 469, 562, 583, 680, 708, 786, 815, 829, 856, 882, 909, 953, 954, 965, 975, 1007, 1032, 1036, 1053, 1079, 1084, 1112, 1138, 1152, 1172, 1205, 1216, 1224, 1248, 1282, 1304, 1334, 1341, 1379, 1395, 1407, 1421, 1435, 1453, 1463, 1474, 1482, 1498, 1518, 1693, 1777, 2920, 3010, 3014, 3026, 3042, 3057, 3060, 3082, 3132, 3136, 3137, 3143, 3149, 3224, 3236, 3237
Zero-point energy: 625.6 kJ/mol
Entropy at 298.15 K (vibrations below 60 cm^-1 counted as 60): 453.2 J/(mol K)
Rotational constants (GHz): 1.060, 1.013, 0.636

## CC(=O)[C@H](CCO)CC1CC1, C9H16O2

27
CC(=O)[C@H](CCO)CC1CC1 C9H16O2
H -2.019 0.860 2.676
H -0.135 -1.558 3.124
H -0.223 -0.070 4.170
H 1.667 -2.011 -1.049
H -2.569 1.547 -1.731
H 1.277 0.641 -2.503
C 0.041 0.339 2.000
H 0.381 1.344 2.223
H -1.919 -0.633 1.635
C 0.711 -0.305 0.815
C 1.520 -1.407 -1.950
H 0.732 1.549 -0.254
C -1.593 1.726 -1.292
C -0.931 0.428 -0.932
C -0.335 -0.498 3.186
H 0.310 -1.311 0.678
H 1.783 -0.408 1.008
H -1.694 2.329 -0.388
O 0.396 -1.853 -2.680
H 2.379 -1.582 -2.596
H 2.490 0.357 -1.265
C 1.486 0.074 -1.593
C 0.518 0.498 -0.471
H -0.961 2.286 -1.982
H -0.377 -1.768 -2.112
O -1.524 -0.631 -1.010
C -1.409 0.057 2.291

Frequencies (harmonic, cm-1): 11, 39, 60, 96, 141, 163, 202, 206, 233, 266, 313, 363, 427, 445, 510, 556, 603, 635, 745, 784, 808, 838, 861, 884, 927, 946, 986, 1000, 1013, 1042, 1051, 1082, 1084, 1112, 1129, 1143, 1160, 1202, 1205, 1229, 1231, 1255, 1280, 1301, 1354, 1383, 1389, 1409, 1418, 1429, 1449, 1469, 1474, 1476, 1483, 1487, 1518, 1521, 1761, 3016, 3021, 3027, 3033, 3038, 3073, 3080, 3092, 3106, 3143, 3144, 3150, 3164, 3231, 3244, 3773
Zero-point energy: 627.6 kJ/mol
Entropy at 298.15 K (vibrations below 60 cm^-1 counted as 60): 461.3 J/(mol K)
Rotational constants (GHz): 1.531, 0.736, 0.627

## CC(=O)[C@H](CCO)CS(C)(=O)=O, C7H14O4S

26
CC(=O)[C@H](CCO)CS(C)(=O)=O C7H14O4S
C 0.474 2.848 -0.579
C 0.875 -1.291 -2.007
H -1.375 0.013 3.072
H 1.516 2.535 -0.523
O 2.044 -1.447 -1.232
H 0.841 0.163 0.215
H -0.107 -1.074 3.719
C -0.444 1.790 -0.025
H 0.322 3.773 -0.032
C -0.096 0.338 -0.328
H 0.159 -2.087 -1.785
H -0.658 0.171 -2.415
H 1.160 -1.396 -3.052
H -1.486 -1.337 -0.561
C 0.242 0.083 -1.801
C -1.179 -0.608 0.188
H 0.339 0.245 2.603
O -1.718 -2.510 1.882
H 1.781 -1.812 -0.378
C -0.427 -0.478 2.868
O -1.395 2.083 0.669
H 0.955 0.831 -2.146
H -2.057 -0.061 0.527
S -0.650 -1.620 1.542
O 0.644 -2.167 1.210
H 0.240 3.016 -1.630

Frequencies (harmonic, cm-1): 45, 51, 56, 89, 145, 161, 182, 188, 208, 226, 292, 304, 329, 353, 379, 456, 474, 511, 520, 546, 563, 616, 713, 765, 802, 864, 878, 946, 970, 977, 991, 1007, 1041, 1098, 1106, 1128, 1170, 1204, 1214, 1221, 1245, 1291, 1327, 1352, 1361, 1375, 1390, 1404, 1416, 1438, 1445, 1458, 1462, 1476, 1481, 1492, 1517, 1762, 3008, 3028, 3036, 3047, 3064, 3073, 3091, 3107, 3119, 3134, 3164, 3169, 3179, 3747
Zero-point energy: 564.9 kJ/mol
Entropy at 298.15 K (vibrations below 60 cm^-1 counted as 60): 488.4 J/(mol K)
Rotational constants (GHz): 0.963, 0.689, 0.475